Reaction energies, calculated (gas phase, 298.15 K, ±3 kJ/mol)

{"reaction": "CC(=NO)c1ccc(F)cc1 + [H][H] → CC(NO)c1ccc(F)cc1", "delta_h_kj_per_mol": -48}
{"reaction": "CC(=NO)c1ccc(F)cc1 + ClCl → ON=C(CCl)c1ccc(F)cc1 + Cl", "delta_h_kj_per_mol": -105}
{"reaction": "CCC1(S)Nc2[nH]ncc21 + ClCl → SC1(CCCl)Nc2[nH]ncc21 + Cl", "delta_h_kj_per_mol": -116}
{"reaction": "CCC1(S)Nc2[nH]ncc21 + C → CC + CC1(S)Nc2[nH]ncc21", "delta_h_kj_per_mol": 14}
{"reaction": "C#Cc1cccc(OC)c1 + O[N+](=O)[O-] → C#Cc1ccc([N+](=O)[O-])c(OC)c1 + O", "delta_h_kj_per_mol": -101}
{"reaction": "C#Cc1cccc(OC)c1 + [H][H] → C=Cc1cccc(OC)c1", "delta_h_kj_per_mol": -171}
{"reaction": "C=CC1CCC(C2CC2)CC1 + O → OCCC1CCC(C2CC2)CC1", "delta_h_kj_per_mol": -33}
{"reaction": "C=CC1CCC(C2CC2)CC1 + C → C=C + CC1CCC(C2CC2)CC1", "delta_h_kj_per_mol": 20}